# Reaction enthalpies from bond strengths, computed (gas phase, 298.15 K, bond dissociation enthalpies in kcal/mol, from a machine-learned potential, ±0.6 kcal/mol)

NCc1cc2ccc(C(=O)O)cc2o1 + [H][H] (hydrogen) → CN (methylamine) + O=C(O)c1ccc2ccoc2c1
Broken: C-C in NCc1cc2ccc(C(=O)O)cc2o1 105.3, H-H in [H][H] (hydrogen) 104.1
Formed: C-H in CN (methylamine) 92.7, C-H in O=C(O)c1ccc2ccoc2c1 119.6
ΔH = 209.4 - 212.3 = -2.9 kcal/mol

NCc1cc2ccc(Cc3ccccc3)cc2o1 + OO (hydrogen peroxide) → NCO + Oc1cc2ccc(Cc3ccccc3)cc2o1
Broken: C-C in NCc1cc2ccc(Cc3ccccc3)cc2o1 105.0, O-O in OO (hydrogen peroxide) 50.1
Formed: C-O in NCO 92.4, C-O in Oc1cc2ccc(Cc3ccccc3)cc2o1 119.3
ΔH = 155.1 - 211.7 = -56.6 kcal/mol

NCc1ccc2cc(C3CC3)oc2c1 + Cl (hydrogen chloride) → NCc1ccc2cc(C3(Cl)CC3)oc2c1 + [H][H] (hydrogen)
Broken: C-H in NCc1ccc2cc(C3CC3)oc2c1 96.0, Cl-H in Cl (hydrogen chloride) 103.0
Formed: C-Cl in NCc1ccc2cc(C3(Cl)CC3)oc2c1 77.3, H-H in [H][H] (hydrogen) 104.1
ΔH = 199.0 - 181.4 = 17.6 kcal/mol

Nc1cc2ccc(Br)cc2o1 + S (hydrogen sulfide) → NS + Brc1ccc2ccoc2c1
Broken: N-C in Nc1cc2ccc(Br)cc2o1 113.4, S-H in S (hydrogen sulfide) 90.9
Formed: N-S in NS 66.6, C-H in Brc1ccc2ccoc2c1 119.8
ΔH = 204.3 - 186.4 = 17.9 kcal/mol